# Reaction energies, computed (gas phase, 298.15 K, ±0.6 kcal/mol)

reaction,ΔH (kcal/mol),ΔG (kcal/mol)
CC(O)(O)C1COC(S)C1 -> CC(=O)C1COC(S)C1 + O,7.6,-5.1
CC(=O)C1COC(S)(Cl)C1 + Cl -> CC(=O)C1COC(S)C1 + ClCl,30.3,29.9
NC(=O)c1cccc(C(=O)NC(Cl)C(N)=O)c1 + Cl -> NC(=O)CNC(=O)c1cccc(C(N)=O)c1 + ClCl,28.6,28.3
NC(=O)CNC(=O)c1cc(C(N)=O)ccc1Cl + Cl -> NC(=O)CNC(=O)c1cccc(C(N)=O)c1 + ClCl,26.7,26.0
CC(C)(Cl)c1cc(Cl)[nH]n1 + Cl -> CC(C)c1cc(Cl)[nH]n1 + ClCl,31.5,30.5
CC + CCc1cc(Cl)[nH]n1 -> CC(C)c1cc(Cl)[nH]n1 + C,-4.2,-3.0